Bond dissociation enthalpies of CC(c1ccccc1)c1cccc2ccc3ccccc3c12 (computed, isolated molecules, 298.15 K, machine-learned potential, ±0.03 eV)

{"bond": "C-H", "radicals_formed": "CC(c1ccccc1)c1cc[c]c2ccc3ccccc3c12 + hydrogen atom ([H])", "bond_dissociation_enthalpy_ev": 4.907}
{"bond": "C-H", "radicals_formed": "CC(c1ccccc1)c1cccc2c[c]c3ccccc3c12 + hydrogen atom ([H])", "bond_dissociation_enthalpy_ev": 4.903}
{"bond": "C-H", "radicals_formed": "CC(c1cc[c]cc1)c1cccc2ccc3ccccc3c12 + hydrogen atom ([H])", "bond_dissociation_enthalpy_ev": 4.897}
{"bond": "C-H", "radicals_formed": "CC(c1ccccc1)c1cccc2[c]cc3ccccc3c12 + hydrogen atom ([H])", "bond_dissociation_enthalpy_ev": 4.896}
{"bond": "C-H", "radicals_formed": "CC(c1ccccc1)c1cccc2ccc3c[c]ccc3c12 + hydrogen atom ([H])", "bond_dissociation_enthalpy_ev": 4.895}
{"bond": "C-H", "radicals_formed": "CC(c1ccccc1)c1c[c]cc2ccc3ccccc3c12 + hydrogen atom ([H])", "bond_dissociation_enthalpy_ev": 4.894}
{"bond": "C-H", "radicals_formed": "CC(c1ccccc1)c1cccc2ccc3[c]cccc3c12 + hydrogen atom ([H])", "bond_dissociation_enthalpy_ev": 4.893}
{"bond": "C-H", "radicals_formed": "CC(c1ccccc1)c1cccc2ccc3cc[c]cc3c12 + hydrogen atom ([H])", "bond_dissociation_enthalpy_ev": 4.884}
{"bond": "C-H", "radicals_formed": "CC(c1c[c]ccc1)c1cccc2ccc3ccccc3c12 + hydrogen atom ([H])", "bond_dissociation_enthalpy_ev": 4.873}
{"bond": "C-H", "radicals_formed": "CC(c1[c]cccc1)c1cccc2ccc3ccccc3c12 + hydrogen atom ([H])", "bond_dissociation_enthalpy_ev": 4.864}
{"bond": "C-H", "radicals_formed": "CC(c1ccccc1)c1[c]ccc2ccc3ccccc3c12 + hydrogen atom ([H])", "bond_dissociation_enthalpy_ev": 4.794}
{"bond": "C-H", "radicals_formed": "CC(c1ccccc1)c1cccc2ccc3ccc[c]c3c12 + hydrogen atom ([H])", "bond_dissociation_enthalpy_ev": 4.618}
{"bond": "C-H", "radicals_formed": "[CH2]C(c1ccccc1)c1cccc2ccc3ccccc3c12 + hydrogen atom ([H])", "bond_dissociation_enthalpy_ev": 4.383}
{"bond": "C-C", "radicals_formed": "C[CH]c1cccc2ccc3ccccc3c12 + phenyl radical ([c]1ccccc1)", "bond_dissociation_enthalpy_ev": 3.802}
{"bond": "C-C", "radicals_formed": "C[CH]c1ccccc1 + [c]1cccc2ccc3ccccc3c12", "bond_dissociation_enthalpy_ev": 3.509}
{"bond": "C-H", "radicals_formed": "C[C](c1ccccc1)c1cccc2ccc3ccccc3c12 + hydrogen atom ([H])", "bond_dissociation_enthalpy_ev": 3.455}
{"bond": "C-C", "radicals_formed": "methyl radical ([CH3]) + [CH](c1ccccc1)c1cccc2ccc3ccccc3c12", "bond_dissociation_enthalpy_ev": 2.999}